Bond lengths and angles of C=C[C@H](OC(C)=O)[Si](C)(C)C, calculated (isolated molecules, atoms numbered as in the SMILES, hydrogens last)

{"bond": "C1=C2", "length_angstrom": 1.333}
{"bond": "C2-C3", "length_angstrom": 1.489}
{"bond": "C3-O4", "length_angstrom": 1.449}
{"bond": "O4-C5", "length_angstrom": 1.345}
{"bond": "C5-C6", "length_angstrom": 1.500}
{"bond": "C5=O7", "length_angstrom": 1.204}
{"bond": "C3-Si8", "length_angstrom": 1.908}
{"bond": "Si8-C9", "length_angstrom": 1.867}
{"bond": "Si8-C10", "length_angstrom": 1.864}
{"bond": "Si8-C11", "length_angstrom": 1.863}
{"bond": "C1-H12", "length_angstrom": 1.080}
{"bond": "C1-H13", "length_angstrom": 1.080}
{"bond": "C2-H14", "length_angstrom": 1.085}
{"bond": "C3-H15", "length_angstrom": 1.092}
{"bond": "C6-H16", "length_angstrom": 1.084}
{"bond": "C6-H17", "length_angstrom": 1.088}
{"bond": "C6-H18", "length_angstrom": 1.088}
{"bond": "C9-H19", "length_angstrom": 1.091}
{"bond": "C9-H20", "length_angstrom": 1.091}
{"bond": "C9-H21", "length_angstrom": 1.090}
{"bond": "C10-H22", "length_angstrom": 1.091}
{"bond": "C10-H23", "length_angstrom": 1.090}
{"bond": "C10-H24", "length_angstrom": 1.091}
{"bond": "C11-H25", "length_angstrom": 1.091}
{"bond": "C11-H26", "length_angstrom": 1.091}
{"bond": "C11-H27", "length_angstrom": 1.090}

{"angle": "C1-C2-C3", "value_degrees": 126.2}
{"angle": "C2-C3-O4", "value_degrees": 109.2}
{"angle": "C2-C3-Si8", "value_degrees": 112.4}
{"angle": "O4-C3-Si8", "value_degrees": 108.1}
{"angle": "C3-O4-C5", "value_degrees": 116.8}
{"angle": "O4-C5-C6", "value_degrees": 110.4}
{"angle": "O4-C5-O7", "value_degrees": 124.3}
{"angle": "C6-C5-O7", "value_degrees": 125.3}
{"angle": "C3-Si8-C9", "value_degrees": 107.8}
{"angle": "C3-Si8-C10", "value_degrees": 108.2}
{"angle": "C3-Si8-C11", "value_degrees": 108.2}
{"angle": "C9-Si8-C10", "value_degrees": 110.8}
{"angle": "C9-Si8-C11", "value_degrees": 111.1}
{"angle": "C10-Si8-C11", "value_degrees": 110.7}